Bonds broken and formed, calculated (isolated molecules, 298.15 K, bond dissociation enthalpies in kcal/mol, from a machine-learned potential, ±0.6 kcal/mol)

COc1nc(NC(C)=O)cs1 + hydrogen ([H][H]) → COc1nc(NC=O)cs1 + methane (C): ΔH -6.4 kcal/mol
  broken: C-C in COc1nc(NC(C)=O)cs1 89.1, H-H in hydrogen ([H][H]) 104.1
  formed: C-H in COc1nc(NC=O)cs1 94.9, C-H in methane (C) 104.7

OCCCOc1ccccc1 + bromine (BrBr) → OCCCOc1cccc(Br)c1 + hydrogen bromide (Br): ΔH -10.6 kcal/mol
  broken: C-H in OCCCOc1ccccc1 112.5, Br-Br in bromine (BrBr) 46.0
  formed: C-Br in OCCCOc1cccc(Br)c1 81.9, H-Br in hydrogen bromide (Br) 87.2

COc1ccc(CCC#N)cc1 + hydrogen fluoride (F) → N#CCCF + anisole (COc1ccccc1): ΔH 15.1 kcal/mol
  broken: C-C in COc1ccc(CCC#N)cc1 104.9, F-H in hydrogen fluoride (F) 136.3
  formed: C-F in N#CCCF 112.4, C-H in anisole (COc1ccccc1) 113.7